**Computed geometry (isolated molecules, Å, at the energy minimum)**

24
C7H10N4O3
C -2.1261 -2.9162 -0.1281
O 2.4365 0.3974 -1.5531
C 1.7920 -0.6025 -1.7359
H 3.0066 -1.3456 -3.2792
C -1.0645 -1.8913 -0.2823
H -1.9576 -3.7362 -0.8196
H -2.0873 3.2610 1.9541
N -0.1238 1.7489 1.4380
H -3.1012 -2.4737 -0.3221
C 0.0429 -0.1240 0.0415
N -0.0913 -1.9996 -1.1601
H 2.2548 -2.6140 -2.2669
N -1.0224 -0.7547 0.4778
N 0.6334 -0.8589 -0.9585
H 0.1852 4.4462 3.0684
O 0.4751 2.9446 1.7857
H -0.5606 2.8798 3.5452
C 2.1094 -1.6526 -2.7535
H -2.1318 -3.2964 0.8914
C 0.5419 1.1607 0.5176
H 1.2768 -1.7689 -3.4432
O -1.5539 4.0330 2.1615
C -0.3750 3.5811 2.7314
H 1.4408 1.5819 0.0899

Structure: CC(=O)n1nc(C)nc1/C=N/OCO

28
C10H10N6O2
C -1.1366 -2.6741 -2.8352
H 3.0032 0.4413 -1.4135
H 2.4164 -0.0083 0.8519
H -3.1739 3.7536 3.3966
O 3.1107 -0.5200 0.4214
N 0.0435 2.9305 3.9165
C -0.3786 -3.4466 -3.8698
N -0.8249 -1.0815 -1.0395
H 0.3641 -4.0846 -3.3967
H -1.7798 0.7616 0.3446
C -0.9371 1.8494 2.0288
N 1.0187 -1.7797 -2.1552
O -2.3190 -2.7069 -2.6556
C -1.1443 3.5159 4.0867
C 0.1401 2.0975 2.8841
N 0.2562 0.3831 0.5565
C 2.8174 -0.5378 -0.9610
H -1.2414 4.1964 4.9216
N -2.1265 2.4352 2.2073
N -0.3188 -1.8317 -2.0163
H 0.1540 -2.7683 -4.5321
C 0.2456 -0.4999 -0.5220
H -1.0946 -4.0404 -4.4264
H 3.4847 -1.2565 -1.4296
C -2.2195 3.2700 3.2394
C -0.8507 0.9343 0.8867
H 1.0897 1.6069 2.7245
C 1.4014 -0.9396 -1.2135

Structure: CC(=O)n1nc(CO)c(/N=C/c2cnccn2)n1

24
C10H9N3OS
H 0.1041 4.8172 -0.1016
C -0.0599 -1.5863 -1.3201
C -0.2040 3.7258 1.7062
C -0.2210 0.8695 -0.2646
C 0.1611 0.3503 0.9983
N -0.1313 2.4125 1.1479
H 2.0223 -1.3720 -1.7799
H -0.6216 5.7329 1.2500
H 0.3903 -0.6604 1.2841
C 1.2542 -2.0404 -1.4173
C 0.5630 -4.1912 -0.5787
H -1.5273 -4.3976 -0.1312
C -1.0645 -2.4366 -0.8619
C -0.6019 4.7848 0.7249
H -1.5784 4.5589 0.3027
C 1.5631 -3.3437 -1.0439
O 0.0437 3.8970 2.8645
H 0.8055 -5.2037 -0.2893
C -0.7493 -3.7386 -0.4891
N -0.4008 2.1738 -0.1490
H 2.5822 -3.6955 -1.1173
N 0.2094 1.3427 1.8664
S -0.4583 0.0743 -1.8030
H -2.0805 -2.0736 -0.7980

Structure: CC(=O)n1ncc(Sc2ccccc2)n1

24
C9H12N2O
C -2.1415 -2.9417 1.1835
C 1.4215 1.9919 -1.2576
H 1.0739 -0.8871 -1.6777
H -0.2817 3.1590 -0.5950
C -0.3717 1.1919 0.2361
N -1.9435 -0.2111 1.0873
C 2.2039 0.7570 -0.8148
C -1.6102 1.0516 0.9149
C 1.3094 -0.4803 -0.6917
C 0.3943 2.3998 -0.1998
H -2.2007 -2.6175 2.2192
H 0.9033 1.7711 -2.1946
H 0.9066 2.8493 0.6549
O -0.0689 -2.9440 -0.0241
H -2.0319 -4.0188 1.1205
H 1.8137 -1.2781 -0.1507
C -0.9557 -2.3213 0.5083
H 3.0121 0.5475 -1.5149
H 2.1027 2.8199 -1.4533
H 2.6654 0.9609 0.1550
H -2.2681 1.8250 1.2768
N -0.9219 -0.9174 0.5201
H -3.0593 -2.6190 0.6977
C 0.0481 -0.0886 -0.0003

Structure: CC(=O)n1ncc2c1CCCC2

12
C3H4N4O
H 1.7382 1.1211 0.9334
C 0.7281 1.4656 1.1427
N 0.2080 -0.8557 -2.1471
C -0.2256 0.3147 1.1157
C -0.7156 -1.7141 -1.6341
O -0.9244 -0.0574 2.0075
H 0.6742 1.9176 2.1264
N 0.4853 -0.0210 -1.1940
H -1.1432 -2.5269 -2.1907
H 0.4681 2.1884 0.3730
N -1.0309 -1.4462 -0.3849
N -0.2623 -0.3860 -0.1479

Structure: CC(=O)n1ncnn1

30
C8H7N13OS
N 0.3041 2.3282 0.7762
N -0.0963 3.3274 2.9669
C -0.7575 -2.2149 -3.2096
H 0.5695 -2.3400 3.0502
N -0.3962 -2.2259 -0.7750
O -0.6165 -0.2483 -1.8404
N 0.1541 -4.0066 0.2880
C -0.5927 -1.4535 -1.9354
N 0.5632 2.4493 -1.8884
N -0.0623 -0.2717 2.2904
C -0.2117 -1.8063 0.5324
H 0.1370 -2.7985 -3.4137
N -0.3501 3.0269 4.1796
H -1.5862 -2.9140 -3.1261
N 1.2403 4.1127 -2.9970
H -0.8507 0.2617 0.4316
N 0.3936 -3.1613 2.4972
N 0.4338 3.4980 0.3282
H 0.2174 1.5111 -1.7345
H 0.7845 -4.0422 2.7751
C 0.0060 2.2462 2.1347
C 0.1427 -2.9714 1.1891
N -0.1590 -3.5523 -0.8786
H -0.9352 -1.4987 -4.0037
C 0.7022 3.4843 -1.0433
N 0.8979 2.8666 -3.1129
C -0.4097 -0.4980 1.0638
N 1.1180 4.5332 -1.7168
C -0.1757 1.0194 2.7643
S -0.4643 1.3386 4.4077

Structure: CC(=O)n1nnc(N)c1/C=N/c1snnc1/N=N/c1nnn[nH]1